## Conformers (computed, isolated molecules, atoms numbered as in the SMILES, hydrogens last, ±0.1 kcal/mol)

### CC/C(O)=C/c1ccco1

| conformer | shape | energy above the lowest (kcal/mol) |
| --- | --- | --- |
| 1 | C1-C2-C3-O4 63°; C2-C3-O4-H16 -179°; C3-C5-C6-C7 180° | 0.00 |
| 2 | C1-C2-C3-O4 -180°; C2-C3-O4-H16 -180°; C3-C5-C6-C7 -180° | 0.12 |
| 3 | C1-C2-C3-O4 179°; C2-C3-O4-H16 171°; C3-C5-C6-C7 -32° | 2.69 |
| 4 | C1-C2-C3-O4 -180°; C2-C3-O4-H16 0°; C3-C5-C6-C7 0° | 4.04 |

### CC/C(O)=C\c1ccco1

| conformer | shape | energy above the lowest (kcal/mol) |
| --- | --- | --- |
| 1 | C1-C2-C3-O4 84°; C2-C3-O4-H16 -175°; C3-C5-C6-C7 -171° | 0.00 |
| 2 | C1-C2-C3-O4 76°; C2-C3-O4-H16 -177°; C3-C5-C6-C7 32° | 0.00 |
| 3 | C1-C2-C3-O4 53°; C2-C3-O4-H16 179°; C3-C5-C6-C7 -35° | 0.73 |